Reaction thermochemistry (computed, isolated molecules, 298.15 K, ±0.7 kcal/mol)

reaction,type,reaction enthalpy (kcal/mol)
COCOC(=O)COOC + water (O) -> COCO + COOCC(=O)O,hydrolysis of the C(=O)-O bond,0.7
COCOC(=O)COOC + chlorine (ClCl) -> COOCC(=O)OC(Cl)OC + hydrogen chloride (Cl),chlorination of a saturated carbon,-31.5
C=CCC(=O)Cc1ccco1 + chlorine (ClCl) -> C=CC(Cl)C(=O)Cc1ccco1 + hydrogen chloride (Cl),chlorination of a saturated carbon,-27.5
C=CCC(=O)Cc1ccco1 + nitric acid (O[N+](=O)[O-]) -> C=CCC(=O)Cc1cc([N+](=O)[O-])co1 + water (O),nitration of the aromatic ring with nitric acid,-26.9
C=COC(C=C)C(=O)OC + methane (C) -> C=COC(C)C=C + methyl formate (COC=O),exchange of groups with methane,4.8
C=COC(C=C)C(=O)OC + hydrogen ([H][H]) -> C=COC(CC)C(=O)OC,hydrogenation of the C=C bond,-32.7
COC(=O)CNS(=O)(=O)c1cccc(N)c1 + chlorine (ClCl) -> COC(=O)CNS(=O)(=O)c1cccc(N)c1Cl + hydrogen chloride (Cl),chlorination of the aromatic ring,-25.9
COC(=O)CNS(=O)(=O)c1cccc(N)c1 + water (O) -> methanol (CO) + Nc1cccc(S(=O)(=O)NCC(=O)O)c1,hydrolysis of the C(=O)-O bond,6.1